## Tautomeric equilibria, calculated (isolated molecules, 298.15 K, from a machine-learned potential, ±0.5 kcal/mol)

tautomer A: tautomer B, ΔH (A to B) (kcal/mol), ΔG (A to B) (kcal/mol)
CCCCCCNC(C)=O: CCCCCCN=C(C)O, 14.1, 14.3
CCCCCCNC(C)=O: C=C(O)NCCCCCC, 25.0, 25.3